## Calculated bond lengths and angles (isolated molecules, atoms numbered as in the SMILES, hydrogens last)

### C#CCOC(=O)Cc1ccc(OC)cc1

| bond | length (Å) |
| --- | --- |
| C1#C2 | 1.204 |
| C2-C3 | 1.456 |
| C3-O4 | 1.436 |
| O4-C5 | 1.347 |
| C5=O6 | 1.204 |
| C5-C7 | 1.507 |
| C7-C8 | 1.510 |
| C8:C9 | 1.389 |
| C9:C10 | 1.394 |
| C10:C11 | 1.392 |
| C11-O12 | 1.360 |
| O12-C13 | 1.414 |
| C11:C14 | 1.396 |
| C14:C15 | 1.384 |
| C15:C8 | 1.396 |

| angle | value (degrees) |
| --- | --- |
| C1-C2-C3 | 178.0 |
| C2-C3-O4 | 108.3 |
| C3-O4-C5 | 113.6 |
| O4-C5-O6 | 123.4 |
| O4-C5-C7 | 111.2 |
| O6-C5-C7 | 125.4 |
| C5-C7-C8 | 109.7 |
| C7-C8-C9 | 120.5 |
| C7-C8-C15 | 121.0 |
| C9-C8-C15 | 118.5 |
| C8-C9-C10 | 121.4 |
| C9-C10-C11 | 119.4 |
| C10-C11-O12 | 124.4 |
| C10-C11-C14 | 119.8 |

### COc1ccc([C@@H]2C[C@@H]2C)cc1

| bond | length (Å) |
| --- | --- |
| C1-O2 | 1.413 |
| O2-C3 | 1.361 |
| C3:C4 | 1.397 |
| C4:C5 | 1.382 |
| C5:C6 | 1.401 |
| C6-C7 | 1.489 |
| C7-C8 | 1.504 |
| C8-C9 | 1.503 |
| C9-C10 | 1.504 |
| C6:C11 | 1.388 |
| C11:C12 | 1.397 |
| C12:C3 | 1.390 |
| C9-C7 | 1.512 |

| angle | value (degrees) |
| --- | --- |
| C1-O2-C3 | 116.8 |
| O2-C3-C4 | 115.8 |
| O2-C3-C12 | 124.6 |
| C4-C3-C12 | 119.7 |
| C3-C4-C5 | 120.0 |
| C4-C5-C6 | 121.4 |
| C5-C6-C7 | 119.8 |
| C5-C6-C11 | 117.8 |
| C7-C6-C11 | 122.4 |
| C6-C7-C8 | 121.3 |
| C6-C7-C9 | 120.7 |
| C8-C7-C9 | 59.8 |
| C7-C8-C9 | 60.4 |
| C8-C9-C10 | 119.6 |

### C=CO[C@@H](/C=C/c1ccc(Cl)cc1)C(=C)C

| bond | length (Å) |
| --- | --- |
| C1=C2 | 1.333 |
| C2-O3 | 1.356 |
| O3-C4 | 1.419 |
| C4-C5 | 1.501 |
| C5=C6 | 1.336 |
| C6-C7 | 1.467 |
| C7:C8 | 1.397 |
| C8:C9 | 1.390 |
| C9:C10 | 1.386 |
| C10-Cl11 | 1.731 |
| C10:C12 | 1.390 |
| C12:C13 | 1.386 |
| C4-C14 | 1.517 |
| C14=C15 | 1.333 |
| C14-C16 | 1.496 |
| C13:C7 | 1.399 |

| angle | value (degrees) |
| --- | --- |
| C1-C2-O3 | 128.4 |
| C2-O3-C4 | 117.2 |
| O3-C4-C5 | 108.1 |
| O3-C4-C14 | 112.2 |
| C5-C4-C14 | 109.3 |
| C4-C5-C6 | 124.9 |
| C5-C6-C7 | 125.6 |
| C6-C7-C8 | 118.8 |
| C6-C7-C13 | 123.1 |
| C8-C7-C13 | 118.1 |
| C7-C8-C9 | 121.5 |
| C8-C9-C10 | 119.0 |
| C9-C10-Cl11 | 119.6 |
| C9-C10-C12 | 120.9 |

### O=C(n1ncnn1)[N+](=O)[O-]

| bond | length (Å) |
| --- | --- |
| O1=C2 | 1.178 |
| C2-N3 | 1.400 |
| N3:N4 | 1.336 |
| N4:C5 | 1.311 |
| C5:N6 | 1.371 |
| N6:N7 | 1.286 |
| C2-N8 | 1.504 |
| N8=O9 | 1.215 |
| N8-O10 | 1.214 |
| N7:N3 | 1.348 |

| angle | value (degrees) |
| --- | --- |
| O1-C2-N3 | 126.8 |
| O1-C2-N8 | 122.6 |
| N3-C2-N8 | 110.6 |
| C2-N3-N4 | 123.4 |
| C2-N3-N7 | 122.7 |
| N4-N3-N7 | 113.9 |
| N3-N4-C5 | 100.8 |
| N4-C5-N6 | 113.1 |
| C5-N6-N7 | 106.5 |
| N6-N7-N3 | 105.7 |
| C2-N8-O9 | 115.5 |
| C2-N8-O10 | 115.7 |
| O9-N8-O10 | 128.7 |

### CS/C=C\N(C)CC(F)F

| bond | length (Å) |
| --- | --- |
| C1-S2 | 1.804 |
| S2-C3 | 1.754 |
| C3=C4 | 1.350 |
| C4-N5 | 1.376 |
| N5-C6 | 1.454 |
| N5-C7 | 1.441 |
| C7-C8 | 1.512 |
| C8-F9 | 1.365 |
| C8-F10 | 1.358 |

| angle | value (degrees) |
| --- | --- |
| C1-S2-C3 | 99.1 |
| S2-C3-C4 | 129.7 |
| C3-C4-N5 | 132.7 |
| C4-N5-C6 | 116.6 |
| C4-N5-C7 | 121.8 |
| C6-N5-C7 | 116.5 |
| N5-C7-C8 | 113.7 |
| C7-C8-F9 | 110.0 |
| C7-C8-F10 | 109.1 |
| F9-C8-F10 | 107.0 |